Geometry and vibrations (computed, gas phase, Å, at the energy minimum):

**OC(O)[C@@H]1CC[C@@H]2CCC[C@@H]21, C9H16O2**

27
C9H16O2
O -0.4013 2.1318 2.0927
H -1.2819 -2.1945 -0.1133
O 1.8813 1.7593 2.2523
H -2.6259 -0.2030 -1.7896
C -0.7130 -1.1936 -1.9432
H 0.9651 2.1745 0.5457
C 1.5528 -0.5695 0.3820
C 0.7364 1.6068 1.4495
H -1.7021 -0.0995 0.8658
H 2.4516 -0.7108 0.9787
H 0.2808 -0.3434 2.0921
C 0.4393 0.1604 1.1303
H -0.2077 3.0465 2.3117
H 1.3955 -2.4072 -0.8184
H -1.1236 -2.0514 -2.4744
H 1.7428 1.2348 3.0465
H 1.8347 0.0047 -0.5054
H -1.6339 1.7574 -0.6124
H -1.5693 0.5402 -2.9919
C 0.8723 -1.8773 -0.0222
C -0.8009 -0.0793 0.2551
C -1.5886 0.0538 -2.0173
C -0.5473 -1.4574 -0.4371
H 0.8351 -2.5407 0.8441
H -0.0476 1.3139 -1.2377
C -1.0078 0.9146 -0.8993
H 0.2631 -0.9713 -2.3842

Frequencies (harmonic, cm-1): 74, 82, 141, 167, 219, 292, 309, 330, 373, 408, 432, 479, 542, 570, 590, 641, 692, 785, 827, 870, 913, 916, 933, 941, 967, 999, 1020, 1031, 1033, 1065, 1083, 1089, 1116, 1121, 1159, 1202, 1212, 1223, 1229, 1262, 1280, 1283, 1302, 1312, 1322, 1333, 1339, 1345, 1352, 1362, 1377, 1382, 1427, 1479, 1493, 1494, 1498, 1507, 1516, 2996, 3024, 3027, 3032, 3038, 3040, 3063, 3064, 3085, 3091, 3096, 3100, 3110, 3113, 3806, 3830
Zero-point energy: 6.649 eV
Entropy at 298.15 K (vibrations below 60 cm^-1 counted as 60): 412.8 J/(mol K)
Rotational constants (GHz): 1.921, 0.822, 0.650

**OC(O)[C@@H]1CC[C@@H]2CCC[C@H]21, C9H16O2**

27
C9H16O2
H 0.9402 -0.6234 -0.7025
H -0.1503 -2.7154 0.1299
C 1.0686 1.9146 -1.2571
H -1.9909 1.1790 -1.9763
H -1.6332 -3.5619 1.6653
H -1.2105 -0.1704 1.3955
H 1.4658 1.3975 -2.1332
C 1.4834 0.7017 0.8895
H -2.7848 -0.3561 -0.3268
O -1.7904 -2.6571 1.3847
C -1.2143 0.5071 -1.6146
H 0.1247 -1.6863 2.7048
H -0.6731 1.8267 -0.0195
C -0.1636 1.1851 -0.7510
C 0.4331 0.0248 0.0268
O 0.4129 -2.2408 1.9737
H 2.2482 0.0240 1.2621
C -0.5558 -2.1305 0.9607
H 3.0540 1.5217 -0.4100
H 1.0021 1.1676 1.7529
C -0.7994 -0.7049 0.5309
C 2.0592 1.7942 -0.0607
H -1.8527 -1.5527 -1.1875
H -0.7371 0.0547 -2.4864
H 2.1590 2.7449 0.4611
C -1.7814 -0.5943 -0.6725
H 0.8861 2.9501 -1.5398

Frequencies (harmonic, cm-1): 57, 83, 97, 132, 169, 257, 301, 309, 349, 376, 408, 472, 518, 581, 597, 619, 679, 763, 784, 860, 897, 922, 942, 966, 975, 993, 1015, 1032, 1065, 1085, 1095, 1119, 1138, 1142, 1163, 1183, 1209, 1236, 1254, 1266, 1273, 1284, 1290, 1311, 1316, 1319, 1322, 1328, 1358, 1364, 1401, 1410, 1431, 1476, 1491, 1494, 1503, 1513, 1520, 2968, 2985, 3008, 3035, 3038, 3040, 3042, 3063, 3063, 3092, 3096, 3106, 3118, 3119, 3806, 3832
Zero-point energy: 6.628 eV
Entropy at 298.15 K (vibrations below 60 cm^-1 counted as 60): 425.1 J/(mol K)
Rotational constants (GHz): 1.887, 0.801, 0.594

**OC(O)[C@@H]1CC[C@H]2CCC[C@@H]21, C9H16O2**

27
C9H16O2
C 0.8944 1.0499 0.1106
H 2.1954 1.0393 -1.6804
H 0.5129 1.4368 -2.0081
O 0.4640 3.4364 -0.0422
H -0.6318 -2.7564 2.0694
H -1.1277 -0.4292 -0.8532
H 0.7302 3.3505 -0.9626
H 1.6985 -1.3143 -1.5458
H 1.3082 -0.9034 0.8391
O -1.2805 1.9384 -0.3110
H -2.1436 -2.1437 1.4387
H -1.3264 -2.8702 -0.6750
H -0.2201 -0.5048 2.7054
H -0.2453 2.3116 1.4307
H 1.8125 1.3400 0.6218
H 0.3196 -2.9837 -0.0595
H -1.4571 0.0925 1.5963
C 1.1681 0.8018 -1.4085
H 0.4669 -0.8277 -2.7126
C -0.6144 -0.5922 1.6937
C 0.4099 -0.3172 0.6035
H -1.8426 2.7056 -0.1764
C -1.0617 -2.0480 1.3627
C -0.5715 -2.3523 -0.0858
C -0.0677 2.1979 0.3593
C 0.8195 -0.6815 -1.6926
C -0.2096 -0.9762 -0.6174

Frequencies (harmonic, cm-1): 80, 94, 108, 151, 205, 254, 294, 329, 343, 394, 410, 510, 545, 571, 622, 655, 720, 768, 792, 857, 866, 900, 936, 949, 968, 983, 1000, 1022, 1041, 1066, 1106, 1114, 1145, 1146, 1175, 1194, 1216, 1233, 1256, 1263, 1277, 1291, 1305, 1316, 1319, 1326, 1328, 1339, 1375, 1378, 1404, 1416, 1421, 1475, 1488, 1492, 1504, 1508, 1520, 2977, 3028, 3035, 3044, 3045, 3051, 3055, 3064, 3071, 3090, 3095, 3102, 3106, 3117, 3804, 3828
Zero-point energy: 6.650 eV
Entropy at 298.15 K (vibrations below 60 cm^-1 counted as 60): 415.9 J/(mol K)
Rotational constants (GHz): 1.908, 0.843, 0.695

**OC(O)[C@@H]1CC[C@H]2CCC[C@H]21, C9H16O2**

27
C9H16O2
H 0.0673 2.4327 -1.1038
C 0.3153 1.3520 1.3750
H -1.4965 -0.5783 1.2359
C 0.4946 0.0415 0.5927
C -0.1125 -0.0744 -1.8006
H 0.1012 -3.5590 1.6253
H 1.0582 3.3746 0.9333
H 0.1616 -2.5197 -0.4090
O -1.7060 -2.9976 0.0584
C 1.2564 2.3332 0.6825
H 1.9360 0.0701 -1.0689
H 0.5095 1.2296 2.4396
H 1.7920 2.4097 -1.4544
C -0.8061 -0.7554 0.4048
H -2.3799 -2.7631 0.7035
H 2.2908 2.1130 0.9569
H -2.1072 -0.8997 -1.3597
C 0.9502 0.4742 -0.8385
C 1.0265 2.0092 -0.7909
C -0.5553 -2.2531 0.3717
H -0.2777 0.5854 -2.6529
H -0.7135 1.7083 1.2663
H 1.2498 -0.5714 1.0827
H 0.1903 -1.0445 -2.1983
C -1.3584 -0.2388 -0.9276
O -0.0607 -2.6128 1.6402
H -1.8259 0.7345 -0.7642

Frequencies (harmonic, cm-1): 62, 71, 128, 184, 236, 290, 309, 325, 377, 393, 436, 472, 548, 581, 594, 656, 705, 792, 850, 882, 900, 911, 932, 935, 958, 988, 1012, 1032, 1042, 1065, 1074, 1087, 1092, 1121, 1158, 1201, 1204, 1214, 1222, 1263, 1270, 1282, 1310, 1313, 1318, 1329, 1344, 1346, 1349, 1354, 1369, 1387, 1428, 1471, 1491, 1493, 1498, 1509, 1515, 3021, 3022, 3024, 3038, 3042, 3046, 3052, 3062, 3084, 3091, 3096, 3098, 3105, 3115, 3805, 3833
Zero-point energy: 6.646 eV
Entropy at 298.15 K (vibrations below 60 cm^-1 counted as 60): 414.8 J/(mol K)
Rotational constants (GHz): 2.099, 0.768, 0.648

**C[P@@](CS(C)(=O)=O)c1cccc(C(=O)Nc2ncon2)c1, C12H14N3O4PS**

35
C12H14N3O4PS
H -1.6611 -0.8073 -1.9751
H 3.2608 -1.0396 -3.3402
H 3.5200 -0.4560 -1.6587
H -0.0867 1.6388 0.4113
H 3.0824 0.6934 -2.9525
H -0.0917 6.1822 -0.2670
C -0.8754 -0.7215 0.7782
N -0.0844 4.0779 0.0382
S 1.2354 -0.5025 -2.2528
H -0.0793 -2.9786 3.8030
C -0.6231 3.4434 1.1376
C -0.9436 1.2988 2.2754
P -0.5387 -2.8457 -1.0855
H -1.6850 -2.1657 -3.0955
C -1.7675 -1.8868 -2.0465
C -0.3270 -2.8804 1.6721
H -2.7524 -2.1805 -1.6849
H 1.4051 -2.7903 -2.5556
O 0.9139 0.3966 -1.1762
H 1.8210 -2.3287 -0.8926
C 1.1000 -2.1874 -1.6992
C -0.3347 5.3121 0.3182
H -0.1355 -3.9356 1.5237
H -1.1303 -0.0916 -0.0583
N -0.5632 2.0707 1.1916
H -0.4748 -0.5387 4.1307
C -0.6129 -2.0747 0.5683
C -0.2912 -2.3408 2.9568
O -0.9664 5.5070 1.4658
N -1.1661 4.2271 2.0341
O 0.5306 -0.3865 -3.4955
O -1.3412 1.7671 3.3163
C -0.7864 -0.1692 2.0491
C -0.5131 -0.9850 3.1472
C 2.9625 -0.3221 -2.5812

Frequencies (harmonic, cm-1): 20, 24, 35, 40, 46, 71, 96, 119, 131, 145, 176, 191, 208, 217, 237, 246, 287, 295, 317, 339, 348, 360, 364, 385, 434, 473, 482, 517, 538, 607, 644, 649, 669, 703, 714, 734, 745, 751, 762, 787, 796, 804, 832, 882, 908, 914, 922, 931, 939, 958, 972, 972, 978, 1009, 1016, 1028, 1097, 1124, 1144, 1153, 1169, 1175, 1188, 1212, 1274, 1303, 1313, 1336, 1352, 1357, 1361, 1365, 1416, 1440, 1462, 1462, 1465, 1472, 1511, 1532, 1586, 1621, 1635, 1646, 1774, 3048, 3053, 3061, 3120, 3136, 3146, 3166, 3174, 3176, 3196, 3210, 3229, 3275, 3556
Zero-point energy: 7.083 eV
Entropy at 298.15 K (vibrations below 60 cm^-1 counted as 60): 621.7 J/(mol K)
Rotational constants (GHz): 0.351, 0.184, 0.135

**N[C@@](O)(CC(F)(F)F)B(O)O, C3H7BF3NO3**

18
C3H7BF3NO3
H -0.6587 -0.9828 -1.7489
H 1.6712 -2.6021 -0.2519
C 1.1227 1.4195 -0.8691
H -2.3325 0.5869 0.9298
F 1.4429 2.7144 -0.9821
C -0.6733 -0.1837 0.0368
H -2.1936 -1.0214 1.0736
O 0.7292 -1.5079 1.7394
F 1.0172 0.9293 -2.1071
H 0.1030 1.6265 0.9438
O -1.3016 -0.5225 -1.2012
H -0.9004 1.8772 -0.4972
B 0.4326 -1.2719 0.4400
N -1.6650 -0.1578 1.0968
H 0.1473 -0.9873 2.3035
F 2.1699 0.8069 -0.2919
C -0.1278 1.2499 -0.0513
O 1.0169 -1.9731 -0.5629

Frequencies (harmonic, cm-1): 49, 65, 108, 129, 186, 206, 275, 291, 298, 350, 356, 386, 457, 485, 501, 542, 544, 575, 663, 685, 698, 734, 865, 903, 909, 1008, 1022, 1050, 1056, 1122, 1168, 1193, 1273, 1298, 1321, 1334, 1394, 1466, 1469, 1475, 1678, 3067, 3131, 3485, 3567, 3797, 3809, 3860
Zero-point energy: 3.490 eV
Entropy at 298.15 K (vibrations below 60 cm^-1 counted as 60): 438.2 J/(mol K)
Rotational constants (GHz): 1.531, 0.849, 0.768